Effects of one substituent, computed (isolated molecules, 298.15 K, ±0.6 kcal/mol):

Bond dissociation enthalpy

substituent,molecule,product,bond dissociation enthalpy (kcal/mol)
methylthio,CSC(COc1ccccc1)OC(C)=O,CSC([O])COc1ccccc1 + C[C]=O,95.4
bromo,CC(=O)OC(Br)COc1ccccc1,C[C]=O + [O]C(Br)COc1ccccc1,95.9
H,CC(=O)OCCOc1ccccc1,C[C]=O + [O]CCOc1ccccc1,100.0
methoxymethyl,COCC(COc1ccccc1)OC(C)=O,COCC([O])COc1ccccc1 + C[C]=O,100.5
methyl,CC(=O)OC(C)COc1ccccc1,C[C]=O + CC([O])COc1ccccc1,101.1

Hydrogenation of the C=O bond with [H][H]

substituent,molecule,product,reaction enthalpy (kcal/mol)
H,Nc1ccc(CC=O)cc1,Nc1ccc(CCO)cc1,-18.1
propynyl,CC#CC(=O)Cc1ccc(N)cc1,CC#CC(O)Cc1ccc(N)cc1,-15.5
hydroxymethyl,Nc1ccc(CC(=O)CO)cc1,Nc1ccc(CC(O)CO)cc1,-15.2
vinyl,C=CC(=O)Cc1ccc(N)cc1,C=CC(O)Cc1ccc(N)cc1,-14.4
phenyl,Nc1ccc(CC(=O)c2ccccc2)cc1,Nc1ccc(CC(O)c2ccccc2)cc1,-13.9